# Calculated reaction enthalpies from bond strengths (gas phase, 298.15 K, bond dissociation enthalpies in kcal/mol, machine-learned potential, ±0.5 kcal/mol)

CP(C)c1cccnn1 + chlorine, ClCl → CP(C)c1ccc(Cl)nn1 + hydrogen chloride, Cl; broken C-H in CP(C)c1cccnn1 108.8, Cl-Cl in chlorine, ClCl 57.8; formed C-Cl in CP(C)c1ccc(Cl)nn1 92.8, H-Cl in hydrogen chloride, Cl 103.0; ΔH 166.6 - 195.8 = -29.2 kcal/mol